One bond to hydrogen stretched or pressed: calculated positions (Å) and forces (eV/Å, ±0.009); atoms in the order of the SMILES, hydrogens last

molecule        bond    relaxed length (Å)  length (Å)  force on H, away from its neighbour (eV/Å)  energy above the relaxed shape (eV)
COC/N=C\C1CCC1  C3–H14  1.092               1.310       -3.795                                      0.510

COC/N=C\C1CCC1

atom x y z Fx Fy Fz
C1 -2.281 0.748 2.956 0.043 -0.089 0.029
O2 -2.223 1.402 1.705 0.105 0.071 -0.320
C3 -1.196 0.905 0.900 -0.066 1.837 -2.501
N4 -1.448 -0.468 0.514 0.000 0.342 -0.058
C5 -0.753 -0.954 -0.433 0.089 -0.044 -0.065
C6 0.332 -0.265 -1.202 -0.041 -0.021 -0.016
C7 1.163 -1.092 -2.204 -0.014 -0.019 -0.018
C8 2.413 -0.306 -1.758 0.026 0.004 -0.004
C9 1.659 0.088 -0.470 -0.006 0.016 -0.004
H10 -1.341 0.877 3.502 0.002 0.002 0.014
H11 -3.088 1.209 3.518 -0.001 0.019 -0.012
H12 -2.479 -0.317 2.834 0.000 0.017 0.005
H13 -0.239 0.951 1.436 0.016 0.133 -0.157
H14 -1.142 1.700 -0.140 -0.137 -2.261 3.046
H15 -0.956 -1.990 -0.703 0.005 0.001 0.018
H16 -0.066 0.632 -1.684 -0.006 0.013 0.017
H17 0.879 -1.053 -3.253 -0.001 -0.004 0.005
H18 1.216 -2.134 -1.888 0.008 -0.016 0.006
H19 2.584 0.560 -2.395 -0.008 -0.002 0.011
H20 3.345 -0.854 -1.649 -0.003 -0.004 -0.003
H21 1.775 1.104 -0.100 -0.011 0.002 0.007
H22 1.852 -0.615 0.340 0.001 0.000 0.001